## Bond strengths of CSCC(=O)C(=O)O (calculated, gas phase, 298.15 K, some bonds left out, from a machine-learned potential, ±1.9 kJ/mol)

bond: radicals formed; bond dissociation enthalpy (kJ/mol)
C-S: methyl radical, [CH3] + O=C(O)C(=O)C[S]; 317
C-S: C[S] + [CH2]C(=O)C(=O)O; 274
C-C: [CH2]SC + O=[C]C(=O)O; 335
C-C: CSC[C]=O + O=[C]O; 340
C-O: CSCC(=O)[C]=O + hydroxyl radical, [OH]; 448
C-H: [CH2]SCC(=O)C(=O)O + hydrogen atom, [H]; 398
C-H: CS[CH]C(=O)C(=O)O + hydrogen atom, [H]; 335